Electron affinities of radicals, computed (gas phase, 298.15 K, ±0.5 kcal/mol)

| radical | anion | electron affinity (kcal/mol) |
| --- | --- | --- |
| CC(C[N+](=O)[O-])OS([O])(=O)=O | CC(C[N+](=O)[O-])OS(=O)(=O)[O-] | 121.3 |